## Vibrations (computed, gas phase, harmonic)

### O[C@@H](c1ccccc1)c1nccnn1, C10H9N3O

Vibrational wavenumbers, cm⁻¹: 25, 39, 62, 158, 210, 236, 262, 355, 367, 408, 428, 459, 483, 567, 624, 629, 644, 697, 710, 769, 796, 855, 859, 874, 893, 938, 989, 1006, 1006, 1018, 1023, 1048, 1075, 1094, 1115, 1131, 1173, 1182, 1196, 1218, 1260, 1305, 1320, 1345, 1371, 1395, 1433, 1467, 1488, 1531, 1582, 1599, 1636, 1651, 3052, 3178, 3182, 3185, 3194, 3203, 3210, 3211, 3720
Zero-point energy: 111.7 kcal/mol
Entropy at 298.15 K (vibrations below 60 cm^-1 counted as 60): 437.9 J/(mol K)
Rotational constants (GHz): 1.360, 0.472, 0.425

### C=Cc1cc(CC)cc(CC)n1, C11H15N

Vibrational wavenumbers, cm⁻¹: 26, 35, 72, 112, 148, 176, 202, 209, 239, 296, 302, 317, 397, 476, 511, 541, 561, 617, 670, 724, 784, 792, 800, 884, 901, 903, 925, 955, 997, 1007, 1014, 1026, 1067, 1086, 1092, 1094, 1115, 1180, 1219, 1261, 1284, 1305, 1315, 1329, 1356, 1379, 1407, 1413, 1438, 1468, 1477, 1491, 1497, 1504, 1504, 1515, 1517, 1610, 1644, 1684, 3040, 3040, 3047, 3052, 3089, 3096, 3118, 3121, 3122, 3130, 3156, 3167, 3173, 3174, 3258
Zero-point energy: 146.7 kcal/mol
Entropy at 298.15 K (vibrations below 60 cm^-1 counted as 60): 463.1 J/(mol K)
Rotational constants (GHz): 1.051, 0.730, 0.459

### O=C(O)[C@@H]1CO[C@@H](Cc2ccccc2)C1, C12H14O3

Vibrational wavenumbers, cm⁻¹: 6, 32, 50, 80, 102, 146, 168, 237, 274, 314, 365, 392, 416, 452, 498, 560, 620, 626, 629, 668, 712, 726, 759, 772, 811, 850, 862, 892, 905, 925, 952, 988, 999, 1006, 1016, 1019, 1049, 1056, 1087, 1097, 1111, 1132, 1166, 1172, 1200, 1205, 1217, 1234, 1275, 1288, 1312, 1324, 1334, 1340, 1351, 1365, 1392, 1406, 1442, 1482, 1488, 1498, 1529, 1533, 1630, 1654, 1810, 3026, 3029, 3047, 3073, 3094, 3105, 3117, 3131, 3166, 3180, 3190, 3198, 3207, 3760
Zero-point energy: 152.0 kcal/mol
Entropy at 298.15 K (vibrations below 60 cm^-1 counted as 60): 479.4 J/(mol K)
Rotational constants (GHz): 0.903, 0.455, 0.373

### C[C@@H](CCC(=O)O)OC(=O)CO, C7H12O5

Vibrational wavenumbers, cm⁻¹: 27, 40, 55, 74, 101, 112, 152, 208, 232, 274, 308, 339, 370, 402, 426, 488, 522, 544, 597, 630, 660, 723, 803, 836, 902, 927, 957, 988, 1045, 1047, 1110, 1132, 1135, 1155, 1194, 1227, 1260, 1270, 1287, 1319, 1327, 1350, 1393, 1416, 1426, 1432, 1470, 1476, 1479, 1498, 1504, 1511, 1786, 1815, 3036, 3047, 3056, 3065, 3072, 3099, 3108, 3117, 3129, 3146, 3750, 3771
Zero-point energy: 123.2 kcal/mol
Entropy at 298.15 K (vibrations below 60 cm^-1 counted as 60): 483.4 J/(mol K)
Rotational constants (GHz): 1.316, 0.502, 0.426

### CC(=O)N[C@@H]1CCN[C@H]1OCc1nnc(O)cc1/C=N/O, C12H17N5O4

Vibrational wavenumbers, cm⁻¹: 17, 33, 38, 43, 62, 72, 89, 97, 127, 137, 145, 161, 187, 217, 225, 257, 278, 308, 341, 367, 374, 391, 392, 430, 444, 476, 504, 528, 533, 536, 595, 614, 627, 653, 659, 679, 735, 775, 820, 835, 847, 871, 918, 920, 934, 952, 970, 987, 994, 1005, 1009, 1028, 1039, 1053, 1060, 1099, 1115, 1128, 1154, 1166, 1182, 1221, 1229, 1235, 1239, 1265, 1265, 1307, 1309, 1318, 1334, 1341, 1348, 1384, 1402, 1408, 1422, 1433, 1446, 1477, 1480, 1489, 1491, 1495, 1521, 1534, 1544, 1599, 1648, 1679, 1750, 3016, 3030, 3057, 3072, 3077, 3083, 3096, 3112, 3127, 3138, 3143, 3147, 3225, 3592, 3648, 3771, 3836
Zero-point energy: 191.6 kcal/mol
Entropy at 298.15 K (vibrations below 60 cm^-1 counted as 60): 622.7 J/(mol K)
Rotational constants (GHz): 0.568, 0.159, 0.131

### O=[N+]([O-])[C@@H](c1cnc2c(n1)CCOC2)[C@H]1CCN[C@@H](S)S1, C12H16N4O3S2

Vibrational wavenumbers, cm⁻¹: 18, 26, 39, 51, 59, 88, 112, 121, 131, 163, 185, 211, 221, 246, 277, 288, 323, 332, 343, 364, 393, 413, 421, 445, 461, 492, 507, 564, 593, 600, 632, 680, 682, 719, 752, 772, 788, 791, 828, 849, 890, 895, 919, 923, 950, 954, 964, 992, 1021, 1029, 1039, 1054, 1096, 1125, 1130, 1156, 1170, 1190, 1197, 1201, 1211, 1220, 1232, 1256, 1261, 1278, 1284, 1308, 1314, 1324, 1345, 1357, 1380, 1383, 1391, 1393, 1402, 1416, 1438, 1468, 1473, 1488, 1493, 1494, 1502, 1513, 1596, 1615, 1617, 2699, 2991, 2995, 3028, 3043, 3051, 3069, 3076, 3089, 3103, 3108, 3116, 3121, 3124, 3183, 3504
Zero-point energy: 181.0 kcal/mol
Entropy at 298.15 K (vibrations below 60 cm^-1 counted as 60): 602.1 J/(mol K)
Rotational constants (GHz): 0.375, 0.165, 0.132